Conformers of NC(=O)c1cccc(/C=C\c2ccccc2)c1 (calculated, gas phase, atoms numbered as in the SMILES, hydrogens last, ±0.004 eV):

{"conformer": "1", "shape": "H18-N1-C2-O3 8°; N1-C2-C4-C5 158°; C7-C8-C9-C10 -147°; C9-C10-C11-C12 -132°", "relative_energy_ev": 0.000}
{"conformer": "2", "shape": "H18-N1-C2-O3 7°; N1-C2-C4-C5 163°; C7-C8-C9-C10 144°; C9-C10-C11-C12 140°", "relative_energy_ev": 0.050}
{"conformer": "3", "shape": "H18-N1-C2-O3 -9°; N1-C2-C4-C5 20°; C7-C8-C9-C10 -40°; C9-C10-C11-C12 141°", "relative_energy_ev": 0.068}
{"conformer": "4", "shape": "H18-N1-C2-O3 -159°; N1-C2-C4-C5 18°; C7-C8-C9-C10 40°; C9-C10-C11-C12 -141°", "relative_energy_ev": 0.069}
{"conformer": "5", "shape": "H18-N1-C2-O3 10°; N1-C2-C4-C5 163°; C7-C8-C9-C10 -42°; C9-C10-C11-C12 -38°", "relative_energy_ev": 0.073}